# Acidities, calculated (isolated molecules, 298.15 K, machine-learned potential, ±0.02 eV)

## COCc1cccc(C(N)=O)c1

ion formed: atom | deprotonation enthalpy (eV)
COCc1cccc(C([NH-])=O)c1: N | 15.271

## FC(F)(F)c1ccc2c(S)c[nH]c2c1

FC(F)(F)c1ccc2c(S)c[n-]c2c1: N | 14.460

## CCC1CCN(c2ccccc2)C(=O)C1

CCC1[CH-]C(=O)N(c2ccccc2)CC1: C | 15.885

## CCCC(N)CCl

CCCC([NH-])CCl: N | 16.551

## NC(S)C(=O)OCC(F)(F)F

NC([S-])C(=O)OCC(F)(F)F: S | 14.592
N[C-](S)C(=O)OCC(F)(F)F: C | 15.320

## O=c1cc(S)oc2ccccc12

O=c1cc([S-])oc2ccccc12: S | 13.830